Enthalpies of isomers, computed (isolated molecules, 298.15 K, ±0.9 kJ/mol)

C7H10N2O3:

isomer	ΔH relative to the lowest isomer listed (kJ/mol)
C=CCC(=O)O/N=C\NC(C)=O	0
C=CCC(=O)O/N=C/NC(C)=O	13

C10H12N2:

isomer	ΔH relative to the lowest isomer listed (kJ/mol)
C=C(C)[C@H]1N[C@@H]1c1ccncc1	0
C=C(C)[C@H]1N[C@H]1c1ccncc1	6